Geometry (calculated, isolated molecules, Å, at the energy minimum)

44
C16H25N3
H 0.806 -1.903 0.874
H -4.038 -2.142 1.139
H -0.859 -0.137 1.469
H 0.704 1.018 0.332
C 3.380 1.275 0.923
H -3.652 -0.658 2.026
C 1.312 2.457 3.453
H 1.249 -1.319 -1.536
C 0.011 -1.635 0.174
H -1.770 -3.041 1.624
H -0.447 2.364 -2.955
H -1.023 0.664 -1.359
C -1.913 -1.997 1.902
C 0.040 1.596 -3.542
C -2.572 -1.667 -1.092
C -3.248 -1.428 1.371
N 2.083 1.494 2.972
C 2.628 0.065 0.388
H -2.731 0.215 -0.055
N 1.252 3.582 2.696
C -2.488 -0.824 0.168
C 1.354 0.458 -0.347
C 0.073 0.330 -3.127
H 3.664 1.949 0.114
H -2.230 -0.746 -3.016
H 4.280 0.973 1.455
H 0.781 2.340 4.381
H 3.296 -0.481 -0.283
H 2.406 -0.589 1.230
C 2.045 3.277 1.684
N 2.554 2.046 1.832
H -2.361 -2.706 -0.828
H -1.714 -1.890 2.966
H -0.306 -2.576 -0.281
H 0.492 1.895 -4.477
H 2.277 3.904 0.840
H -1.150 -2.075 -2.689
H 1.611 1.141 -1.161
H 0.569 -0.415 -3.745
H -3.603 -1.658 -1.453
C -0.542 -0.183 -1.858
C -1.155 -1.048 0.944
C -1.631 -1.206 -2.229
C 0.565 -0.720 -0.922
SMILES: C=C[C@H]1CC[C@H]2CC[C@H]2C[C@@H]1CCCn1cncn1